Geometry, calculated (gas phase, Å, at the energy minimum):

NC(=O)CSCC(F)(F)F, C4H6F3NOS

Rotational constants (GHz): 2.236, 0.637, 0.569

16
NC(=O)CSCC(F)(F)F C4H6F3NOS
N -0.013 1.213 -2.681
C 0.405 1.022 -1.402
O 0.494 1.929 -0.595
C 0.748 -0.401 -1.028
S -0.698 -1.223 -0.303
C -0.877 -0.281 1.221
C -0.059 -0.829 2.364
F -0.414 -2.075 2.687
F -0.225 -0.072 3.455
F 1.250 -0.847 2.088
H -0.267 0.431 -3.254
H -0.410 2.109 -2.903
H 1.015 -1.003 -1.895
H 1.571 -0.400 -0.321
H -0.598 0.758 1.053
H -1.923 -0.329 1.512

NC(=O)CSCC(F)F, C4H7F2NOS

Rotational constants (GHz): 2.162, 0.879, 0.729

16
NC(=O)CSCC(F)F C4H7F2NOS
N 0.217 -0.889 -1.796
C 1.029 0.188 -1.629
O 1.291 0.964 -2.525
C 1.573 0.355 -0.223
S 0.626 1.554 0.750
C -1.018 0.821 0.798
C -1.127 -0.377 1.702
F -2.425 -0.759 1.800
F -0.452 -1.443 1.169
H 0.014 -1.518 -1.043
H -0.164 -1.060 -2.709
H 1.647 -0.591 0.307
H 2.560 0.804 -0.304
H -1.371 0.560 -0.198
H -1.665 1.600 1.197
H -0.734 -0.209 2.703

NC(=O)CSCC1CC1, C6H11NOS

Rotational constants (GHz): 1.874, 1.021, 0.787

20
NC(=O)CSCC1CC1 C6H11NOS
N -1.554 -2.470 0.026
C -0.310 -2.105 -0.370
O 0.068 -2.170 -1.525
C 0.623 -1.647 0.739
S -0.134 -0.569 1.971
C -0.620 0.821 0.912
C 0.531 1.599 0.344
C 1.108 1.224 -0.994
C 0.283 2.473 -0.855
H -1.873 -2.223 0.946
H -2.217 -2.725 -0.683
H 1.480 -1.169 0.274
H 0.969 -2.524 1.288
H -1.263 0.448 0.111
H -1.234 1.449 1.559
H 1.225 1.979 1.081
H 2.172 1.337 -1.131
H 0.670 0.385 -1.515
H 0.786 3.426 -0.897
H -0.711 2.463 -1.280